Enthalpies of isomers of C11H15F2N3O3S2, calculated (isolated molecules, 298.15 K, machine-learned potential, ±1.3 kJ/mol)

isomer: enthalpy above the lowest of these (kJ/mol)
Cc1nnn(C(F)F)c1CS[C@]1(C)O[C@]2(C)[C@@H](O)O[C@@H]2S1: 5.5
Cc1nnn(C(F)F)c1CS[C@]1(C)O[C@@]2(C)[C@@H](O)O[C@H]2S1: 4.6
Cc1nnn(C(F)F)c1CS[C@]1(C)O[C@]2(C)[C@H](O)O[C@@H]2S1: 0.0